One bond to hydrogen stretched or pressed: computed positions (bohr) and forces (hartree/bohr, ±0.00018); atoms in the order of the SMILES, hydrogens last

molecule	bond	relaxed length (bohr)	length (bohr)	force on H, away from its neighbour (hartree/bohr)	energy above the relaxed shape (hartree)
O=C1CC[C@@H]1[C@H]1CO1	C7–H15	2.043	2.249	-0.0531	0.0060

O=C1CC[C@@H]1[C@H]1CO1

16
positions, forces
O -2.508 2.317 2.711 0.0002 -0.0001 -0.0001
C -1.969 1.244 0.792 -0.0002 0.0003 0.0002
C -3.390 -0.492 -1.005 -0.0004 -0.0004 0.0000
C -1.103 -0.320 -2.836 0.0000 -0.0004 0.0004
C 0.435 1.203 -0.840 0.0002 -0.0003 0.0000
C 2.573 -0.238 0.332 0.0015 0.0006 -0.0004
C 2.966 -0.321 3.063 0.0451 -0.0114 0.0154
O 1.830 -2.412 1.758 0.0009 0.0009 0.0019
H -5.196 0.232 -1.669 0.0001 -0.0001 0.0000
H -3.655 -2.358 -0.177 0.0001 0.0004 -0.0002
H -1.500 0.743 -4.544 0.0001 0.0003 -0.0002
H -0.266 -2.129 -3.329 -0.0001 0.0000 0.0000
H 1.065 3.073 -1.433 0.0000 0.0001 0.0000
H 4.187 -0.570 -0.889 -0.0002 0.0001 0.0002
H 5.028 -0.730 3.861 -0.0487 0.0101 -0.0185
H 1.693 0.719 4.277 0.0013 -0.0003 0.0012